Enthalpies of isomers, calculated (isolated molecules, 298.15 K):

**C7H12O2S2 (±0.5 kcal/mol)**

isomer	enthalpy above the lowest of these (kcal/mol)
CC(=O)CCSSCC(C)=O	4.0
CC(=O)O[C@@H]1CCSCSC1	2.4
COC(=O)C1(S)CCSCC1	0.0

**C12H14OS (±0.6 kcal/mol)**

isomer	enthalpy above the lowest of these (kcal/mol)
c1cc2c(c(SCC3CC3)c1)OCC2	30.3
CS[C@@H](C(=O)C1CC1)c1ccccc1	23.6
c1ccc(O[C@@]23CC[C@@H]2CSC3)cc1	23.5
O=C(C[C@@H]1CCCS1)c1ccccc1	0.0

**C7H11BrO2 (±0.2 kcal/mol)**

isomer	enthalpy above the lowest of these (kcal/mol)
CC(=O)O[C@@H]1CCC[C@@H]1Br	0.5
CC(=O)O[C@@H]1CCC[C@H]1Br	0.0